Conformers of CC(C)(C)[C@@H]1C[C@@H](CO)CCC1=O (calculated, isolated molecules, atoms numbered as in the SMILES, hydrogens last, machine-learned potential, ±0.4 kJ/mol)

| conformer | shape | ΔE (kJ/mol) |
| --- | --- | --- |
| 1 | C1-C2-C5-C6 62°; C6-C7-C8-O9 -175°; C7-C8-O9-H29 -180° | 0.0 |
| 2 | C1-C2-C5-C6 -60°; C6-C7-C8-O9 -55°; C7-C8-O9-H29 -65° | 0.1 |
| 3 | C1-C2-C5-C6 61°; C6-C7-C8-O9 66°; C7-C8-O9-H29 179° | 3.2 |
| 4 | C1-C2-C5-C6 49°; C6-C7-C8-O9 -175°; C7-C8-O9-H29 -179° | 4.3 |
| 5 | C1-C2-C5-C6 -71°; C6-C7-C8-O9 -174°; C7-C8-O9-H29 -72° | 5.8 |